Geometry, computed (isolated molecules, Å, at the energy minimum)

25
C8H16Si
H 1.982 2.114 0.247
C -2.375 -2.163 -1.760
H -1.855 -2.111 0.265
H 0.563 -0.065 2.806
H -0.458 2.590 0.629
C -1.140 0.623 0.056
H -0.629 -0.238 -1.839
C 0.691 -1.045 -0.356
H 2.836 0.648 2.609
H -1.280 0.287 1.088
H 1.090 2.258 3.005
C 1.714 0.087 -0.403
H 0.620 -1.444 0.660
Si 1.438 1.010 2.292
C 1.279 1.294 0.439
H 1.013 -1.868 -0.996
H -3.085 -2.970 -1.648
C -1.694 -1.682 -0.721
H 2.691 -0.278 -0.079
H -2.236 -1.757 -2.754
C -0.697 -0.570 -0.796
H -2.111 0.979 -0.293
C -0.120 1.757 0.009
H 1.828 0.409 -1.443
H -0.064 2.132 -1.018

Structure: C=C[C@H]1CC[C@@H]([SiH3])CC1